Geometry and vibrations of C=C[C@@H](S/C=C/C(C)C)[Si](C)(C)C, C11H22SSi (computed, gas phase, Å, at the energy minimum):

35
C11H22SSi
H 2.598 2.612 2.040
C 0.291 -1.035 -3.594
H 3.832 1.410 1.657
S 0.549 -1.748 -0.158
H 2.047 -1.808 1.675
H 3.738 2.099 3.284
C 1.412 -1.065 1.203
H -1.534 1.956 0.312
H -0.044 -1.232 -4.614
H -2.630 0.354 -4.025
H 0.941 -1.853 -3.284
C -2.047 1.060 0.638
C 1.263 1.139 3.967
C -2.132 -2.452 -2.351
C -2.266 0.541 -3.014
H -2.506 -2.735 -3.337
H -1.722 1.487 -3.026
H -2.178 -1.030 0.594
H 0.888 -0.122 -3.609
C -1.651 -0.150 0.240
H 0.660 1.979 3.618
H 0.585 0.352 4.292
H -3.128 0.659 -2.358
C 3.150 1.756 2.433
C -0.527 -0.408 -0.711
Si -1.170 -0.858 -2.449
H 1.842 1.477 4.827
C 2.183 0.649 2.850
C 1.377 0.184 1.673
H 0.731 0.924 1.214
H -2.893 1.183 1.299
H -2.990 -2.356 -1.685
H 2.764 -0.199 3.222
H 0.079 0.495 -0.842
H -1.509 -3.267 -1.981

Harmonic vibrations (cm^-1): 20, 31, 36, 62, 80, 103, 119, 134, 145, 157, 161, 180, 199, 200, 204, 224, 230, 253, 267, 282, 318, 332, 398, 413, 450, 483, 590, 644, 681, 683, 703, 716, 762, 784, 798, 808, 824, 865, 867, 872, 883, 917, 930, 955, 957, 973, 973, 1018, 1101, 1133, 1135, 1160, 1204, 1240, 1261, 1289, 1290, 1297, 1316, 1318, 1345, 1364, 1399, 1418, 1450, 1455, 1459, 1460, 1467, 1468, 1477, 1493, 1495, 1507, 1515, 1665, 1673, 3016, 3026, 3028, 3028, 3028, 3029, 3032, 3097, 3103, 3107, 3109, 3110, 3116, 3116, 3118, 3122, 3123, 3136, 3149, 3151, 3161, 3233
Zero-point energy: 788 kJ/mol
Entropy at 298.15 K (vibrations below 60 cm^-1 counted as 60): 594.4 J/(mol K)
Rotational constants (GHz): 1.054, 0.293, 0.273